Isomers of C13H14N4O3, calculated (isolated molecules, 298.15 K, ±0.3 kcal/mol)

isomer	enthalpy above the lowest of these (kcal/mol)
CC(=O)c1nc(CCO)oc1/N=C/c1cc(C)cnn1	0.0
CC(=O)c1nc(CCO)oc1/N=C\c1cc(C)cnn1	4.2